Reaction energies (calculated, gas phase, 298.15 K, ±0.02 eV):

reaction	type	reaction enthalpy (eV)	Gibbs energy of reaction (eV)
C=C(C)CC=O + CN (methylamine) -> C=C(C)CC=NC + O (water)	imine formation with methylamine	-0.227	-0.163
C=C(C)CC=O + BrBr (bromine) -> CC(Br)(CBr)CC=O	addition of bromine to the C=C bond	-1.216	-0.672
C=C(C)CC=O + C (methane) -> C=C(C)C (isobutene) + CC=O (acetaldehyde)	exchange of groups with methane	0.059	0.006
C=C(C)CC=O + O (water) -> C=C(C)CC(O)O	hydration of the carbonyl group	-0.370	0.166
C=CC(=O)CC(=C)C + CN (methylamine) -> C=CC(CC(=C)C)=NC + O (water)	imine formation with methylamine	-0.092	-0.015
C=CC(=O)CC(=C)C + C (methane) -> C=C(C)CC + C=CC=O (acrolein)	exchange of groups with methane	0.333	0.266
C=CC(=O)CC(=C)C + O (water) -> C=CC(=O)CC(C)CO	addition of water to the C=C bond	-0.355	0.192
C=CC(=O)CC(=C)C + NO (hydroxylamine) -> C=CC(CC(=C)C)=NO + O (water)	oxime formation	-0.560	-0.457
C=CC(=O)CCC + Cl (hydrogen chloride) -> CCCC(=O)CCCl	addition of hydrogen chloride to the C=C bond	-0.618	-0.168
C=CC(=O)CCC + ClCl (chlorine) -> C=CC(=O)CC(C)Cl + Cl (hydrogen chloride)	chlorination of a saturated carbon	-1.349	-1.317
C=CC(=O)CCC + Br (hydrogen bromide) -> CCCC(=O)C(C)Br	addition of hydrogen bromide to the C=C bond	-0.731	-0.273
C=CC(=O)CCC + [H][H] (hydrogen) -> CCCC(=O)CC	hydrogenation of the C=C bond	-1.319	-0.952
C=CC(=O)CCF + Cl (hydrogen chloride) -> CC(Cl)C(=O)CCF	addition of hydrogen chloride to the C=C bond	-0.617	-0.153
C=CC(=O)CCF + CN (methylamine) -> C=CC(CCF)=NC + O (water)	imine formation with methylamine	-0.029	0.030
C=CC(=O)CCF + O (water) -> C=CC(O)(O)CCF	hydration of the carbonyl group	-0.219	0.311
C=CC(=O)CCF + O (water) -> O=C(CCO)CCF	addition of water to the C=C bond	-0.429	0.067
C=CC(=O)CN(C)C + Br (hydrogen bromide) -> CN(C)CC(=O)CCBr	addition of hydrogen bromide to the C=C bond	-0.728	-0.244
C=CC(=O)CN(C)C + CN (methylamine) -> C=CC(CN(C)C)=NC + O (water)	imine formation with methylamine	-0.047	0.019
C=CC(=O)CN(C)C + BrBr (bromine) -> CN(C)CC(=O)C(Br)CBr	addition of bromine to the C=C bond	-1.203	-0.690
C=CC(=O)CN(C)C + ClCl (chlorine) -> C=CC(=O)C(Cl)N(C)C + Cl (hydrogen chloride)	chlorination of a saturated carbon	-1.403	-1.369
C=CC(=O)CO + BrBr (bromine) -> O=C(CO)C(Br)CBr	addition of bromine to the C=C bond	-1.094	-0.614
C=CC(=O)CO + [H][H] (hydrogen) -> C=CC(O)CO	hydrogenation of the C=O bond	-0.560	-0.188
C=CC(=O)CO + Cl (hydrogen chloride) -> CC(Cl)C(=O)CO	addition of hydrogen chloride to the C=C bond	-0.590	-0.127
C=CC(=O)CO + [H][H] (hydrogen) -> CCC(=O)CO	hydrogenation of the C=C bond	-1.321	-0.965
C=CC(=O)CSC + Cl (hydrogen chloride) -> CSCC(=O)C(C)Cl	addition of hydrogen chloride to the C=C bond	-0.653	-0.184
C=CC(=O)CSC + C (methane) -> C=CC (propene) + CSCC=O	exchange of groups with methane	0.410	0.321
C=CC(=O)CSC + Br (hydrogen bromide) -> CSCC(=O)CCBr	addition of hydrogen bromide to the C=C bond	-0.728	-0.247
C=CC(=O)CSC + CO (methanol) -> C=CC(O)(CSC)OC	addition of methanol to the carbonyl group	-0.410	0.164
C=CC(=O)Cc1ccc(C)cc1 + NO (hydroxylamine) -> C=CC(Cc1ccc(C)cc1)=NO + O (water)	oxime formation	-0.556	-0.472
C=CC(=O)Cc1ccc(C)cc1 + O (water) -> Cc1ccc(CC(=O)CCO)cc1	addition of water to the C=C bond	-0.476	0.020
C=CC(=O)Cc1ccc(C)cc1 + ClCl (chlorine) -> C=CC(=O)Cc1ccc(C)cc1Cl + Cl (hydrogen chloride)	chlorination of the aromatic ring	-1.306	-1.269
C=CC(=O)Cc1ccc(C)cc1 + Br (hydrogen bromide) -> Cc1ccc(CC(=O)C(C)Br)cc1	addition of hydrogen bromide to the C=C bond	-0.774	-0.300